Geometry (computed, isolated molecules, Å, at the energy minimum):

37
C15H20ClF
H 2.728 1.994 -2.239
H -1.689 -1.365 3.453
C -0.194 0.010 2.755
C 0.330 0.630 1.631
C 2.135 1.182 -2.658
H 3.254 -0.981 -1.372
H 0.370 -1.556 -1.549
F 1.308 2.615 2.535
C -2.996 -2.012 1.192
H -0.115 -0.418 -2.813
H 2.419 1.170 1.738
Cl -2.616 -3.376 0.069
C -4.235 -1.297 0.690
H 0.207 0.215 3.738
C 2.642 -0.336 -0.742
C -1.263 -0.868 2.591
H 1.354 1.620 -3.282
C -1.803 -1.108 1.327
C 1.525 0.293 -1.573
H -5.069 -1.990 0.603
H -3.196 -2.491 2.147
C 1.445 1.628 1.561
C 0.738 -0.821 -2.262
H 3.299 0.422 -0.312
H -1.681 -0.673 -0.772
H -4.049 -0.849 -0.284
C -1.261 -0.478 0.206
H 0.672 3.101 0.261
H 1.381 -1.339 -2.975
C -0.181 0.380 0.360
H 2.788 0.592 -3.302
H -0.124 1.637 -1.384
C 0.577 1.156 -0.697
H 2.258 2.540 -0.257
C 1.306 2.220 0.159
H -4.501 -0.504 1.390
H 2.237 -0.945 0.067

Structure: C[C@@H](Cl)c1ccc2c(c1)[C@H](C(C)(C)C)C[C@H]2F

38
C10H16FN9O2
N 3.261 0.292 0.304
C -1.885 0.313 -1.310
C -2.427 -1.798 -0.150
H -1.439 2.308 0.631
H 3.701 -0.029 -0.539
H 1.053 -0.200 -2.101
C -0.747 2.538 -1.227
H -1.196 3.883 0.173
C 0.578 2.198 -2.948
H -3.196 -1.915 -0.913
O -0.782 0.279 1.290
C 0.151 -1.910 1.131
N -0.120 1.071 -2.810
N 1.827 0.775 1.841
N 0.373 -3.393 3.004
H -2.087 -2.789 0.141
C -1.281 -0.953 -0.696
H -0.362 -1.418 3.085
C -0.248 -0.660 0.399
N -1.488 2.969 -0.134
N -0.947 1.315 -1.758
C 0.231 3.156 -1.988
H 0.639 4.141 -1.847
N 0.945 -0.015 -0.243
H -2.877 -1.320 0.720
H -0.765 -1.516 -1.473
O 1.464 -0.697 -1.361
N 3.960 0.747 1.373
C 0.054 -2.168 2.433
C 1.963 0.319 0.609
H -0.058 0.552 1.885
F 0.653 -2.876 0.315
N 3.095 1.025 2.276
H 0.710 -3.332 3.949
H 0.965 -3.971 2.430
H -2.543 0.797 -0.591
H 1.314 2.270 -3.731
H -2.488 0.016 -2.169

Structure: C[C@@H](Cn1nccc1N)[C@@](O)(/C(F)=C/N)N(O)c1nnn[nH]1

38
C10H16FN9O2
N -0.554 -0.011 0.395
H -0.251 -3.490 2.524
C 0.582 -1.961 1.445
N -2.466 0.829 1.565
N 1.930 2.812 -0.367
C -0.472 -2.666 1.860
N -1.821 -2.437 1.601
H -0.093 -1.703 -2.234
N -2.711 1.361 2.788
N -0.600 0.813 2.649
F 1.804 -2.411 1.841
H -1.265 -0.117 -1.341
N -0.317 0.995 -2.435
H -1.904 2.276 -2.871
C -0.961 2.162 -2.363
H -0.562 4.103 -1.335
H 2.095 -0.172 -2.573
C 0.725 -0.730 0.580
H -2.396 -3.229 1.826
C 1.399 -1.083 -0.758
H 2.098 2.148 0.380
H -3.194 0.671 0.893
C 0.691 -2.131 -1.617
N -1.594 1.350 3.415
O -1.484 -0.575 -0.495
H 2.337 -1.529 -0.420
O 1.596 0.183 1.207
H 1.201 0.408 2.069
H 0.263 -2.920 -1.002
C 1.816 0.153 -1.570
C 0.861 2.424 -1.160
H 1.423 -2.587 -2.283
H -2.024 -2.083 0.679
C -0.275 3.097 -1.581
C -1.175 0.493 1.506
N 0.817 1.191 -1.705
H 2.681 0.628 -1.118
H 1.801 3.739 0.005

Structure: C[C@@H](Cn1nccc1N)[C@](O)(/C(F)=C\N)N(O)c1nnn[nH]1

25
C6H11BrFN5O
N 1.383 0.345 1.881
C 0.346 -1.194 3.023
H 1.377 1.655 -0.556
C 0.760 -0.421 -0.382
C -1.477 0.810 -0.610
F -2.747 0.461 -0.973
C 0.726 -0.480 1.121
N -0.643 -0.270 -0.910
H 1.227 -1.778 -1.781
N -0.704 -0.661 -2.270
C -1.502 1.337 0.797
H 2.697 0.471 -0.533
H -0.565 1.811 1.066
N 1.286 -1.706 -0.773
H 0.703 -2.439 -0.386
H 1.688 0.653 -1.978
H 0.041 -1.709 3.917
H -1.723 0.516 1.478
H -1.569 -1.167 -2.401
H -0.747 0.178 -2.847
N 0.054 -1.476 1.799
Br -1.131 2.446 -1.819
C 1.690 0.669 -0.889
H -2.299 2.073 0.851
O 1.128 -0.126 3.174

Structure: C[C@@](F)(Br)N(N)[C@](C)(N)c1ncon1

41
C13H18F2N4O4
F -2.529 0.790 1.325
C -2.425 0.689 -0.065
H -0.764 -3.674 1.323
C 0.130 -2.739 -0.388
H -2.990 -0.701 -1.575
H 0.801 -5.423 0.408
H -0.169 -0.334 1.200
H 0.887 -0.245 -0.221
N 2.785 3.712 -0.004
C 1.061 4.446 1.134
N 2.084 5.367 1.289
H -2.438 -2.736 -0.322
F -0.500 -3.699 -1.187
H -3.976 -0.757 -0.110
C -2.078 -1.779 0.046
O 0.216 0.513 -2.413
H -0.541 2.122 1.290
C 1.488 -2.478 -1.005
N -0.779 0.975 -1.894
H 0.626 -2.632 1.715
H 1.940 -3.435 -1.255
O 2.167 -4.625 1.646
C -0.931 0.847 -0.384
O 0.945 2.288 -0.138
H 1.373 -1.885 -1.909
H 0.101 4.581 1.597
C -2.958 -0.659 -0.485
C -0.422 2.152 0.206
H 4.054 5.365 0.496
C -0.142 -0.358 0.100
H 2.155 -1.970 -0.310
C 1.134 -4.570 1.022
H -2.993 1.510 -0.493
H -0.995 2.992 -0.196
N -0.719 -1.573 -0.446
H 3.365 3.159 -0.609
C 0.235 -3.364 1.010
C 3.089 4.901 0.601
H -2.120 -1.790 1.144
O -1.662 1.588 -2.480
C 1.495 3.427 0.336

Structure: C[C@@](F)(CC=O)N1CC[C@@H](F)[C@](COc2cnc[nH]2)([N+](=O)[O-])C1

41
C13H18F2N4O4
O 3.442 0.031 2.151
H 0.794 4.200 1.547
N 2.251 -0.184 2.314
C -2.543 -1.376 -1.316
N 0.610 3.988 0.584
H -3.583 -1.050 -1.382
H 0.907 0.359 -0.744
C 1.468 -0.587 1.080
N 0.108 4.230 -1.558
H -0.686 -2.954 -1.079
C 0.432 2.905 -1.316
H -2.587 -2.460 -1.445
C -0.133 -2.600 -0.216
C -1.821 -0.803 -2.507
H 0.408 2.162 -2.092
C 1.552 0.576 0.107
H 1.772 -3.399 -0.866
C 0.741 2.757 0.007
F 2.218 -2.761 1.550
H 1.398 -1.788 -1.486
H -2.224 0.634 1.457
N -0.647 -1.311 0.226
H -3.405 0.603 0.165
H 0.043 5.888 -0.231
C 1.331 -2.435 -0.610
C 0.223 4.843 -0.412
H -1.740 1.106 -0.186
H 2.581 0.741 -0.217
F -2.814 -1.814 0.951
H -2.287 -1.061 -3.474
C 0.018 -0.895 1.451
O 1.652 -0.089 3.368
H 3.166 -1.607 0.217
C 2.143 -1.833 0.515
H -0.231 -3.356 0.572
H -0.010 -1.672 2.219
C -2.358 0.428 0.400
O -0.822 -0.125 -2.480
H -0.431 0.000 1.859
C -2.019 -1.014 0.069
O 1.082 1.722 0.806

Structure: C[C@@](F)(CC=O)N1CC[C@H](F)[C@](COc2cnc[nH]2)([N+](=O)[O-])C1